## Conformers of C1NC[C@H]2CSCC[C@H]2N1 (calculated, isolated molecules, atoms numbered as in the SMILES, hydrogens last, machine-learned potential, ±0.4 kJ/mol)

conformer	shape	relative energy (kJ/mol)
1	C5 on C4 axial; C8 on C9 equatorial; C3 on C4 equatorial; N10 on C9 axial	0.00
2	C5 on C4 equatorial; C8 on C9 axial; C3 on C4 axial; N10 on C9 equatorial	6.64
3	differs in other angles	29.25
4	differs in other angles	29.27